Distorted molecules, calculated positions (Å) and forces (eV/Å, ±0.009). Atoms in the order of the SMILES, hydrogens last

O=[N+]([O-])c1ccc([C@H]2N[C@@H]2CO)cc1

Energy above the relaxed shape: 1.910 eV

atom x y z Fx Fy Fz
O1 -3.037 4.055 0.633 0.509 0.100 0.480
N2 -1.802 4.029 0.737 -3.514 -3.824 -1.421
O3 -1.114 4.969 0.764 2.485 2.747 0.534
C4 -1.188 2.624 0.612 3.739 8.424 0.716
C5 0.186 2.640 0.599 1.906 0.502 0.779
C6 0.716 1.375 0.555 3.325 -0.016 -1.069
C7 -0.006 0.213 0.333 -1.431 -1.484 1.204
C8 0.639 -1.141 0.281 0.225 1.263 -0.750
N9 -0.189 -2.302 0.437 0.378 -2.298 0.689
C10 0.393 -2.047 -0.875 -3.588 2.060 -0.709
C11 1.397 -2.864 -1.489 1.407 -3.109 2.302
O12 2.333 -3.302 -0.350 -0.627 0.202 -2.554
C13 -1.406 0.282 0.403 2.018 1.491 -0.921
C14 -1.898 1.612 0.423 -8.367 -7.895 0.525
H15 0.882 3.550 0.715 -1.682 -1.545 -0.185
H16 1.839 1.305 0.538 -1.205 -0.078 0.142
H17 1.605 -1.183 0.709 0.930 -0.068 0.297
H18 0.402 -3.078 0.845 -0.930 1.253 -0.283
H19 -0.429 -1.682 -1.607 1.557 -0.531 1.097
H20 1.873 -2.309 -2.224 1.434 1.014 -1.240
H21 1.042 -3.802 -1.955 -0.244 0.498 0.304
H22 2.912 -3.935 -0.813 -0.213 0.385 0.649
H23 -1.973 -0.632 0.384 -0.408 0.154 -0.067
H24 -3.061 1.609 0.551 2.292 0.757 -0.516

Bond to hydrogen, length, relaxed length, force on H away from its neighbour:
C5–H15 1.152 1.078 -2.256
C6–H16 1.125 1.081 -1.200
C8–H17 1.057 1.081 0.973
N9–H18 1.057 1.015 -1.549
C10–H19 1.160 1.084 -1.963
C11–H20 1.037 1.095 2.080
C11–H21 1.106 1.093 -0.472
O12–H22 0.975 0.957 -0.685
C13–H23 1.076 1.080 0.085
C14–H24 1.170 1.078 -2.337

SCC=C=Cc1ccncc1

Energy above the relaxed shape: 2.132 eV

atom x y z Fx Fy Fz
S1 -1.789 -1.659 3.264 -1.779 -0.937 1.401
C2 -0.623 -0.392 3.302 3.973 0.403 -1.140
C3 -0.806 0.734 2.324 -3.296 0.336 1.964
C4 -0.064 0.959 1.317 2.567 0.087 -4.075
C5 0.754 1.067 0.223 1.237 4.464 6.292
C6 0.596 0.507 -1.028 1.028 -0.017 -0.563
C7 -0.444 -0.314 -1.190 -3.604 -3.248 -3.599
C8 -0.624 -0.919 -2.457 4.370 2.001 -1.218
N9 0.291 -0.745 -3.510 0.856 0.906 0.535
C10 1.389 0.079 -3.346 -6.283 -1.101 7.737
C11 1.518 0.689 -2.023 2.391 1.158 -2.910
H12 -1.711 -1.994 2.015 0.259 -0.189 -1.214
H13 -0.587 0.031 4.288 -0.146 -0.079 0.609
H14 0.435 -0.829 3.088 -1.654 0.693 0.555
H15 -1.764 1.329 2.509 1.391 -0.592 -0.427
H16 1.602 1.909 0.461 -1.786 -2.261 -1.014
H17 -1.282 -0.527 -0.551 0.334 0.360 0.938
H18 -1.294 -1.610 -2.834 -1.970 -1.075 0.415
H19 2.095 0.195 -4.001 3.479 0.446 -4.067
H20 2.381 1.430 -1.842 -1.366 -1.356 -0.221

Bond to hydrogen, length, relaxed length, force on H away from its neighbour:
S1–H12 1.295 1.337 1.235
C2–H13 1.074 1.089 0.523
C2–H14 1.165 1.086 -1.865
C3–H15 1.143 1.084 -1.543
C5–H16 1.218 1.085 -3.003
C7–H17 1.075 1.082 0.226
C8–H18 1.034 1.083 1.844
C10–H19 0.970 1.082 5.332
C11–H20 1.152 1.081 -1.931

COC/C=C(/C)CC(C)=O

Energy above the relaxed shape: 0.159 eV

atom x y z Fx Fy Fz
C1 -2.196 0.120 1.086 0.007 -0.008 0.009
O2 -0.909 0.490 1.541 -0.014 -0.006 0.000
C3 -0.139 -0.638 1.931 -0.004 0.004 -0.001
C4 0.243 -1.534 0.782 -0.010 -0.040 0.017
C5 0.862 -1.095 -0.318 0.006 0.022 -0.027
C6 1.165 -1.984 -1.482 0.002 0.000 0.005
C7 1.226 0.355 -0.470 0.023 0.008 -0.022
C8 0.115 1.177 -1.107 -0.019 0.012 0.128
C9 0.144 2.652 -0.817 -0.479 0.296 2.283
O10 -0.732 0.672 -1.810 -0.009 0.015 -0.014
H11 -2.746 -0.405 1.873 0.002 0.005 -0.004
H12 -2.720 1.038 0.832 0.001 0.001 -0.002
H13 -2.137 -0.513 0.198 0.001 0.006 0.000
H14 -0.687 -1.211 2.684 -0.002 -0.007 0.004
H15 0.748 -0.225 2.413 0.005 0.006 0.005
H16 -0.026 -2.582 0.847 0.005 0.014 0.001
H17 0.852 -3.009 -1.292 0.001 0.002 -0.004
H18 0.647 -1.617 -2.369 0.000 -0.006 0.000
H19 2.235 -1.981 -1.702 -0.006 0.001 0.002
H20 1.480 0.810 0.486 0.000 0.001 0.004
H21 2.104 0.462 -1.117 -0.005 -0.007 0.003
H22 1.140 3.056 -0.999 -0.006 0.018 0.096
H23 -0.104 2.808 0.345 0.542 -0.358 -2.559
H24 -0.589 3.168 -1.428 -0.038 0.021 0.074

Bond to hydrogen, length, relaxed length, force on H away from its neighbour:
C1–H11 1.094 1.094 -0.006
C1–H12 1.087 1.087 0.001
C1–H13 1.092 1.092 -0.003
C3–H14 1.093 1.093 0.007
C3–H15 1.091 1.091 0.009
C4–H16 1.084 1.084 -0.015
C6–H17 1.088 1.088 -0.003
C6–H18 1.091 1.091 -0.002
C6–H19 1.092 1.092 -0.006
C7–H20 1.089 1.089 0.004
C7–H21 1.096 1.096 -0.006
C9–H22 1.090 1.090 -0.015
C9–H23 1.198 1.090 -2.640
C9–H24 1.085 1.085 -0.006

OB(O)c1ccnc([SiH3])n1

Energy above the relaxed shape: 0.275 eV

atom x y z Fx Fy Fz
O1 -2.133 -2.035 0.166 -1.106 -0.379 -0.921
B2 -1.184 -1.768 1.048 0.381 0.381 -0.422
O3 -1.041 -2.454 2.173 0.024 -0.704 1.443
C4 -0.178 -0.642 0.708 1.517 1.625 -0.623
C5 0.918 -0.256 1.504 -1.154 -1.048 0.678
C6 1.704 0.787 1.070 1.534 0.622 0.878
N7 1.557 1.430 -0.073 -1.465 -0.503 -1.067
C8 0.494 0.991 -0.833 0.388 -0.403 0.538
Si9 0.217 1.816 -2.496 -1.608 0.888 1.041
N10 -0.373 0.007 -0.497 0.650 -0.023 0.875
H11 -2.020 -1.472 -0.609 -0.088 0.083 -0.027
H12 -1.736 -3.101 2.322 0.117 0.039 -0.083
H13 1.103 -0.742 2.487 -0.147 0.397 -0.961
H14 2.553 1.138 1.685 -0.543 -0.285 -0.282
H15 -0.421 0.913 -3.410 -0.241 -0.577 -0.449
H16 -0.742 2.974 -2.260 0.452 -0.534 -0.115
H17 1.410 2.343 -3.017 1.287 0.418 -0.500

Bond to hydrogen, length, relaxed length, force on H away from its neighbour:
O1–H11 0.965 0.965 0.060
O3–H12 0.961 0.960 -0.124
C5–H13 1.112 1.080 -1.047
C6–H14 1.106 1.082 -0.664
Si9–H15 1.435 1.472 0.756
Si9–H16 1.522 1.476 -0.709
Si9–H17 1.404 1.472 1.436

O[C@@H]1C=C[C@H](c2ccc(F)cc2)C=C1

Energy above the relaxed shape: 0.141 eV

atom x y z Fx Fy Fz
O1 1.243 1.103 -3.508 -0.008 0.020 0.012
C2 0.819 -0.166 -3.002 0.017 -0.012 -0.038
C3 -0.614 -0.118 -2.574 -0.041 0.013 -0.002
C4 -1.042 -0.505 -1.372 0.020 0.070 -0.032
C5 -0.143 -1.048 -0.298 0.817 3.136 -0.547
C6 -0.352 -0.304 1.008 0.024 0.091 0.014
C7 -0.819 -0.962 2.143 -0.001 0.022 -0.004
C8 -1.014 -0.279 3.341 0.003 0.010 -0.013
C9 -0.731 1.072 3.380 -0.005 -0.047 -0.006
F10 -0.914 1.742 4.530 -0.003 0.008 0.011
C11 -0.264 1.761 2.274 0.003 0.005 -0.002
C12 -0.078 1.061 1.090 -0.002 0.016 0.000
C13 1.302 -1.021 -0.706 0.061 0.085 -0.062
C14 1.728 -0.633 -1.908 0.021 -0.021 0.050
H15 1.169 1.734 -2.787 0.003 -0.008 -0.005
H16 0.919 -0.828 -3.866 -0.004 0.005 0.015
H17 -1.313 0.274 -3.303 0.009 -0.011 0.002
H18 -2.093 -0.429 -1.123 -0.002 0.000 -0.002
H19 -0.402 -2.008 -0.127 -0.912 -3.357 0.605
H20 -1.036 -2.020 2.095 -0.006 -0.026 0.006
H21 -1.377 -0.779 4.227 0.006 0.003 -0.004
H22 -0.056 2.817 2.350 0.002 0.011 0.001
H23 0.285 1.582 0.214 0.000 -0.006 0.004
H24 2.018 -1.334 0.044 0.007 -0.004 0.005
H25 2.786 -0.629 -2.138 -0.011 -0.003 -0.005

Bond to hydrogen, length, relaxed length, force on H away from its neighbour:
O1–H15 0.961 0.961 -0.009
C2–H16 1.093 1.093 -0.015
C3–H17 1.083 1.083 -0.011
C4–H18 1.083 1.083 0.001
C5–H19 1.009 1.095 3.531
C7–H20 1.081 1.081 0.026
C8–H21 1.080 1.080 -0.007
C11–H22 1.079 1.079 0.011
C12–H23 1.082 1.082 -0.006
C13–H24 1.083 1.083 0.009
C14–H25 1.083 1.083 -0.010

BrCCCBr

Energy above the relaxed shape: 1.422 eV

atom x y z Fx Fy Fz
Br1 -0.734 0.677 2.303 0.350 0.317 -0.734
C2 0.114 1.185 0.527 -2.081 2.745 1.419
C3 -0.323 0.244 -0.505 -4.787 -2.200 0.850
C4 0.057 -1.191 -0.415 -1.559 -3.281 3.765
Br5 1.901 -1.448 -0.454 2.120 -0.091 -0.360
H6 1.148 1.218 0.789 0.619 -0.177 -0.240
H7 -0.282 2.290 0.323 0.906 -2.519 0.429
H8 -0.070 0.541 -1.415 1.883 1.720 -3.931
H9 -1.519 0.213 -0.747 2.392 0.368 1.443
H10 -0.175 -1.711 0.705 0.040 1.762 -2.968
H11 -0.371 -1.944 -1.125 0.117 1.355 0.327

Bond to hydrogen, length, relaxed length, force on H away from its neighbour:
C2–H6 1.067 1.085 0.535
C2–H7 1.191 1.084 -2.711
C3–H8 0.990 1.092 4.610
C3–H9 1.221 1.093 -2.639
C4–H10 1.256 1.086 -3.382
C4–H11 1.120 1.084 -1.163